Geometry (computed, gas phase, Å, at the energy minimum):

29
C11H12N4OS
H 0.1270 1.8002 -1.2321
H 0.1569 3.5975 0.4697
H -0.9745 1.4133 0.0915
H 2.8866 1.2442 1.6105
N -1.5107 -1.0982 0.9195
N -3.7220 -3.8851 -1.1300
H 0.5664 2.4349 1.7196
C -3.2679 -2.5057 0.7015
H -1.3209 -2.6748 -2.0734
C 2.9275 1.5215 0.5528
S -4.7114 -3.3250 1.1159
N -2.6130 -1.6031 1.4383
H 2.6045 3.6158 0.9769
C 0.2038 -0.8455 -0.7910
H 3.9810 1.6448 0.2992
C -1.0742 -1.4797 -0.2981
C 2.1762 2.8328 0.3501
H 0.7228 -0.0499 1.0997
C 2.3188 0.4024 -0.2852
O 0.6456 -1.2035 -1.8631
C 0.8424 0.2272 0.0496
C 0.6924 2.6662 0.6580
H 2.4168 0.6358 -1.3473
N -4.7034 -4.1733 -0.3782
H 2.8509 -0.5356 -0.1205
H 2.2939 3.1554 -0.6888
C -1.7181 -2.4098 -1.1050
C 0.0763 1.5437 -0.1693
C -2.8737 -2.9462 -0.5710

Structure: O=C(c1cc2nnsc2nn1)C1CCCCC1

27
C8H15NO3
H -1.3262 1.1422 1.5930
C 1.5621 -2.6643 0.6578
C 1.5623 1.1499 0.0814
C -0.3042 0.0276 -0.9711
C 0.4164 1.3998 -0.9091
N 1.0690 0.1370 1.0125
H -2.0242 1.0370 -2.8710
H 2.2541 -2.1244 1.3039
H 1.2113 1.1670 2.7910
C -2.5231 0.3167 -2.2221
H 0.7661 1.7215 -1.8881
H -0.2495 2.1599 -0.5037
H 1.8570 2.0477 0.6203
O -0.5853 1.5915 2.0220
O 1.0200 -1.8111 -0.3314
O -2.3872 0.3451 0.1499
H 0.7665 -3.0981 1.2716
C 0.2549 -0.7649 0.2277
H -0.5323 -1.1845 0.8627
H 2.0858 -3.4591 0.1354
C -1.7993 0.2267 -0.9094
C 0.4521 0.6480 2.2105
H -3.5587 0.6009 -2.0657
H 0.0957 -0.2116 2.7828
H 2.4322 0.7541 -0.4433
H -2.4731 -0.6518 -2.7218
H -0.0424 -0.5025 -1.8857

Structure: CO[C@@H]1[C@@H](C(C)=O)CCN1CO

38
C14H14N8OS
C 1.0972 1.2350 0.7470
H 2.0034 -0.5560 1.6098
C 1.9924 0.1680 -2.6999
C 1.3399 1.0220 3.0114
C -1.7647 -0.2291 -0.3671
H -2.7576 2.8775 -0.0581
C -2.9097 1.3678 1.4911
C 0.0407 -1.8349 -1.0348
N 2.7685 -0.9288 -3.2531
H 1.6013 0.5702 3.9580
C 2.0244 -2.4103 -0.4230
H -1.8850 -1.7990 -1.8099
C -1.1556 -1.0631 -1.4711
H 2.2261 -1.7824 -3.2804
N 1.3094 -1.3432 -0.8820
C -3.4702 1.8609 2.7117
N -0.0013 -3.0961 -0.6795
N 1.2702 -3.4659 -0.2881
C -2.0381 -0.8070 0.8643
H 0.2866 1.3452 -1.1073
H -3.8349 2.8447 2.9550
N 0.7487 2.1984 3.0252
C 1.5672 0.4195 1.7491
N -2.0107 1.0643 -0.6825
H 3.0501 -0.7241 -4.2007
H 0.9916 0.2824 -3.1342
H -0.9359 -0.4064 -2.3105
C -2.6207 0.0436 1.7918
H 2.8643 -0.0272 -0.7611
C 1.8639 -0.0149 -1.1939
N -3.5154 0.9369 3.6238
N 1.1365 1.0774 -0.6278
C -2.5807 1.8486 0.2260
H 3.0808 -2.3600 -0.2215
H 2.5286 1.1001 -2.8664
S 0.4664 2.6652 1.4671
O -2.9760 -0.2378 3.0527
H -1.8016 -1.8414 1.0688

Structure: NC[C@@H](Nc1ccns1)n1cnnc1Cc1cc2oncc2cn1